## Computed enthalpies of isomers (gas phase, 298.15 K)

### C12H18O2 (±0.03 eV)

isomer	ΔH relative to the lowest isomer listed (eV)
COC[C@H](CCO)Cc1ccccc1	0.043
CCCOCOCCc1ccccc1	0.000

### C4H5BrN2O3 (±0.009 eV)

isomer	ΔH relative to the lowest isomer listed (eV)
NC(=O)/C=N\OC(=O)CBr	0.141
NC(=O)/C=N/OC(=O)CBr	0.000

### C11H12BrNO (±0.01 eV)

isomer	ΔH relative to the lowest isomer listed (eV)
CC(=O)Nc1cccc(/C=C\CBr)c1	0.037
CC(=O)Nc1cccc(/C=C/CBr)c1	0.000

### C14H16O (±0.011 eV)

isomer	ΔH relative to the lowest isomer listed (eV)
C=C/C=C/O[C@H](C=C)Cc1ccccc1	0.007
C=C/C=C\O[C@H](C=C)Cc1ccccc1	0.000

### C12H12 (±0.02 eV)

isomer	ΔH relative to the lowest isomer listed (eV)
C(#Cc1ccccc1)CC1CC1	0.416
CC#C/C=C\Cc1ccccc1	0.000

### C10H20N2O2S (±0.011 eV)

isomer	ΔH relative to the lowest isomer listed (eV)
NS(=O)(=O)[C@]12CCCCC[C@@H]1NCCC2	0.102
NS(=O)(=O)[C@]12CCCCC[C@H]1NCCC2	0.000

### C11H14BrNO (±0.03 eV)

isomer	ΔH relative to the lowest isomer listed (eV)
CC(C)CC(=O)Nc1cccc(Br)c1	0.036
CC(C)(CC(N)=O)c1ccccc1Br	0.027
CC(C)c1cccc(NC(=O)CBr)c1	0.017
CC(C)c1cccc(C(=O)NCBr)c1	0.000

### C11H16Cl2N2O3S2 (±0.013 eV)

isomer	ΔH relative to the lowest isomer listed (eV)
CCO[C@H]1[C@H](Cl)S[C@@H](C#N)N[C@@]2(S(C)(=O)=O)CC[C@]12Cl	0.136
CCO[C@H]1[C@@H](Cl)S[C@@H](C#N)N[C@]2(S(C)(=O)=O)CC[C@]12Cl	0.056
CCO[C@H]1[C@@H](Cl)S[C@H](C#N)N[C@]2(S(C)(=O)=O)CC[C@]12Cl	0.043
CCO[C@H]1[C@H](Cl)S[C@@H](C#N)N[C@@]2(S(C)(=O)=O)CC[C@@]12Cl	0.000